Distorted molecules: calculated forces (kcal/mol/Å, ±0.2) and positions (Å); atoms in the order of the SMILES, hydrogens last

O=C(COc1ccccc1)OC(=O)CC(F)(F)F

Energy above the relaxed shape: 68.3 kcal/mol

atom Fx Fy Fz x y z
O1 -51.9 -79.9 -101.1 0.405 2.800 2.944
C2 155.8 89.8 139.1 0.036 2.033 1.945
C3 -83.1 55.8 -68.6 1.110 1.120 1.369
O4 23.3 -30.0 -1.9 0.311 0.127 0.770
C5 59.1 -22.9 -41.4 1.039 -0.850 0.163
C6 -112.6 -0.7 35.9 2.488 -0.831 -0.097
C7 129.2 92.2 12.5 3.008 -1.906 -0.758
C8 -72.0 -179.0 -86.0 2.311 -2.845 -1.295
C9 68.3 101.0 40.4 0.905 -3.005 -1.117
C10 -78.8 -33.4 -0.5 0.353 -1.922 -0.400
O11 -101.7 -6.8 -1.7 -1.123 2.093 1.447
C12 160.6 70.6 -34.3 -1.427 2.195 0.133
O13 -56.4 -35.0 28.4 -0.549 2.677 -0.606
C14 -128.5 10.8 -68.2 -2.752 1.939 -0.199
C15 -46.6 -6.1 45.4 -3.037 0.458 -0.443
F16 59.1 6.2 17.3 -4.393 0.274 -0.800
F17 -14.4 17.4 -41.8 -2.802 -0.249 0.734
F18 4.5 -8.1 -11.6 -2.291 -0.045 -1.376
H19 40.4 -23.9 43.7 1.740 0.829 2.113
H20 4.4 -11.2 16.7 1.575 1.729 0.555
H21 32.3 25.0 8.6 3.013 -0.053 0.344
H22 -34.4 -13.4 8.2 4.121 -1.795 -0.977
H23 -8.2 51.5 31.6 2.756 -3.748 -1.919
H24 -27.4 -32.3 -15.9 0.380 -3.790 -1.524
H25 37.4 8.5 0.7 -0.780 -1.973 -0.266
H26 27.5 -29.6 53.7 -3.082 2.492 -1.221
H27 14.2 -16.3 -9.3 -3.457 2.355 0.562

CC(=O)C[C@H](CC(=O)O)c1ccccc1

Energy above the relaxed shape: 131.9 kcal/mol

atom Fx Fy Fz x y z
C1 -99.3 -104.1 -140.6 -0.434 -2.509 -1.007
C2 -213.5 159.0 91.2 -1.123 -1.723 -0.158
O3 137.0 -65.8 -24.7 -2.432 -1.269 -0.204
C4 66.8 -30.9 128.2 -0.471 -1.198 1.009
C5 -12.5 -13.1 77.7 0.029 0.303 1.040
C6 198.7 -54.6 -8.9 -1.291 1.257 1.261
C7 -62.1 -10.7 204.2 -1.712 1.185 2.547
O8 -23.3 37.5 -86.1 -1.268 0.616 3.590
O9 10.6 -24.3 55.3 -2.885 1.941 2.663
C10 -59.4 48.6 -112.7 0.837 0.559 -0.131
C11 30.3 -31.6 120.2 2.181 0.323 -0.275
C12 -105.9 37.3 -49.4 2.992 0.401 -1.355
C13 97.0 -10.9 2.3 2.281 0.820 -2.532
C14 -129.2 24.8 -40.9 0.982 1.061 -2.528
C15 80.5 -37.4 7.8 0.155 1.012 -1.359
H16 10.5 -11.0 7.3 -0.401 -3.512 -0.615
H17 51.5 0.9 43.2 -1.264 -2.632 -1.926
H18 63.4 27.4 -14.9 0.427 -2.233 -1.465
H19 29.2 -0.9 -82.1 -1.056 -1.308 2.142
H20 -34.9 45.3 9.8 0.476 -1.943 1.087
H21 -36.9 -8.4 -42.9 0.717 0.417 2.006
H22 12.7 74.1 -18.6 -0.927 2.174 1.045
H23 -115.4 -43.3 -103.6 -1.949 0.931 0.658
H24 16.2 5.4 -54.4 -3.159 1.839 3.647
H25 -7.9 8.9 -44.6 2.630 0.035 0.764
H26 75.5 -10.3 -2.8 3.986 0.350 -1.222
H27 8.8 -9.5 0.0 2.787 1.056 -3.457
H28 36.1 -9.4 69.7 0.424 1.294 -3.605
H29 -24.6 6.9 9.9 -0.883 1.103 -1.519

S[C@H]1CCC=C[C@@H]1[C@H]1CO1

Energy above the relaxed shape: 48.1 kcal/mol

atom Fx Fy Fz x y z
S1 -2.9 8.6 5.4 0.195 1.038 -2.545
C2 -3.2 -60.0 2.6 0.385 0.829 -0.747
C3 83.7 195.5 -105.3 -0.320 1.802 0.056
C4 -8.5 -34.4 51.9 0.088 2.054 1.414
C5 4.9 -6.8 34.9 -0.255 0.724 2.014
C6 1.4 -0.4 0.3 -0.446 -0.376 1.284
C7 10.0 -29.5 -10.8 -0.290 -0.438 -0.216
C8 -3.1 -4.7 2.6 0.501 -1.675 -0.556
C9 1.5 -1.6 0.2 -0.153 -2.967 -0.753
O10 -0.1 0.6 -0.5 0.349 -2.223 -1.868
H11 -0.4 -0.8 2.5 0.434 -0.232 -2.889
H12 -3.0 5.0 3.0 1.452 0.776 -0.517
H13 -45.6 -12.0 0.3 -1.273 2.085 -0.256
H14 -31.5 -55.4 27.4 0.220 2.969 -0.541
H15 -1.7 -0.9 -5.7 -0.485 2.839 1.912
H16 -0.8 -0.6 -10.3 1.141 2.281 1.602
H17 -0.6 -4.1 1.8 -0.360 0.666 3.091
H18 -0.4 0.3 -0.1 -0.713 -1.304 1.777
H19 0.7 0.7 0.0 -1.274 -0.536 -0.688
H20 0.0 0.2 0.0 1.528 -1.679 -0.200
H21 0.0 0.1 0.1 -1.234 -3.021 -0.696
H22 -0.5 0.2 -0.4 0.384 -3.882 -0.539

N#CCCOC(=N)CC(=O)O

Energy above the relaxed shape: 127.4 kcal/mol

atom Fx Fy Fz x y z
N1 178.7 127.0 153.8 -4.070 0.476 -0.103
C2 -312.2 -210.2 -261.1 -3.152 1.094 0.675
C3 113.4 170.0 140.5 -2.170 1.495 1.408
C4 -68.3 -190.0 -82.6 -0.908 0.789 1.598
O5 -2.2 56.8 -0.7 -0.429 0.521 0.270
C6 -4.5 -62.7 -13.8 0.696 -0.169 0.154
N7 57.2 -27.0 -40.9 1.179 -0.791 1.166
C8 104.9 2.9 -22.6 0.852 -0.337 -1.386
C9 -54.7 2.9 337.4 2.136 -1.249 -1.896
O10 -22.8 22.0 -105.0 2.769 -1.812 -0.919
O11 -27.5 45.3 -162.5 2.387 -1.193 -3.055
H12 -13.9 -41.7 29.4 -1.860 2.559 0.917
H13 16.0 -5.7 -45.6 -2.573 1.754 2.495
H14 -5.8 68.5 3.0 -1.057 -0.404 1.908
H15 78.4 55.9 69.5 -0.217 1.070 2.229
H16 -55.6 53.2 20.2 2.004 -1.476 0.801
H17 -36.9 -31.0 9.4 1.217 0.669 -1.825
H18 -23.7 15.2 -3.1 0.047 -0.864 -1.856
H19 79.6 -51.3 -25.3 3.127 -1.674 -3.242

COC[C@H]1COC(=O)[C@H]1C(C)C

Energy above the relaxed shape: 250.1 kcal/mol

atom Fx Fy Fz x y z
C1 -362.2 -264.3 63.4 1.769 2.798 2.086
O2 -66.6 -127.5 -92.8 1.783 2.245 0.887
C3 45.5 64.3 -69.5 0.734 0.962 0.874
C4 -103.2 -103.5 122.4 0.901 0.523 -0.686
C5 177.6 65.3 21.5 2.050 -0.250 -0.955
O6 -8.9 24.4 -46.1 2.084 -1.492 -0.135
C7 -65.7 -117.5 22.4 0.826 -1.855 -0.175
O8 62.8 74.3 -23.2 0.350 -2.922 0.318
C9 152.6 76.8 292.2 -0.081 -0.884 -0.880
C10 -173.9 130.1 139.2 -1.317 -0.999 -0.305
C11 -61.3 -56.9 -112.2 -2.159 -2.138 -0.483
C12 -59.7 81.2 -37.2 -2.203 0.222 -0.816
H13 259.7 358.3 -28.3 2.278 3.437 1.932
H14 50.3 -60.9 80.1 1.878 2.133 2.812
H15 51.6 35.7 -9.3 0.580 2.914 2.356
H16 19.6 -19.4 -5.9 1.018 0.349 1.709
H17 9.6 22.4 -8.2 -0.316 1.198 1.102
H18 -12.0 59.1 -44.2 0.469 1.138 -1.359
H19 -30.2 -19.3 -31.5 2.945 0.297 -0.410
H20 -15.2 -40.3 30.9 2.365 -0.142 -2.054
H21 -22.2 -60.4 -318.0 -0.199 -1.061 -1.727
H22 21.1 0.4 -87.5 -1.411 -0.877 1.070
H23 24.5 23.8 -7.3 -3.194 -2.232 -0.059
H24 4.8 7.0 76.8 -2.288 -2.316 -1.753
H25 20.8 -57.1 13.1 -1.626 -2.937 -0.136
H26 17.8 -31.7 86.2 -2.403 0.421 -2.127
H27 53.2 -24.1 -24.8 -3.306 0.323 -0.353
H28 9.8 -40.4 -2.3 -1.889 1.308 -0.577

C#C[C@H]1NC(=O)[C@@H]1N(C)C

Energy above the relaxed shape: 130.0 kcal/mol

atom Fx Fy Fz x y z
C1 -21.6 27.1 59.6 0.307 -1.589 3.239
C2 27.7 -17.0 139.3 0.011 -1.415 2.067
C3 24.5 -17.1 -261.9 -0.097 -1.332 0.761
N4 -40.0 -86.5 22.8 -1.328 -1.749 0.006
C5 -97.6 -190.3 7.8 -1.564 -0.490 -0.641
O6 -33.4 53.7 -50.8 -2.546 -0.312 -1.261
C7 73.9 116.9 103.1 -0.462 -0.023 -0.023
N8 -19.0 44.7 -89.5 0.457 0.562 -0.860
C9 45.3 -187.8 -172.9 -0.039 1.832 -1.693
C10 164.4 10.3 36.0 1.630 0.869 -0.274
H11 9.8 -18.9 -68.9 0.241 -1.390 4.390
H12 -59.7 20.8 67.3 0.945 -1.769 -0.034
H13 40.6 76.3 -5.0 -1.912 -2.721 0.086
H14 18.9 15.1 0.9 -0.958 0.601 0.775
H15 46.1 11.7 35.0 -1.005 1.534 -2.316
H16 -59.6 0.4 74.9 0.854 1.998 -2.603
H17 -26.4 131.4 102.9 -0.262 2.466 -1.027
H18 -31.4 -11.2 -7.1 2.455 1.268 -0.949
H19 -18.8 -18.7 8.5 1.710 1.720 0.454
H20 -43.7 38.9 -2.0 2.278 -0.059 0.098